Calculated positions (Å), a relaxed molecule. Atoms in the order of the SMILES, hydrogens last

## O=[N+]([O-])c1ccc(/C=C/C=C\C=C\C(F)F)cc1

atom x y z
O1 -5.759 -1.218 -1.645
N2 -5.234 -2.124 -1.015
O3 -5.792 -3.162 -0.689
C4 -3.833 -1.954 -0.621
C5 -3.212 -2.956 0.105
C6 -1.887 -2.779 0.475
C7 -1.185 -1.618 0.134
C8 0.203 -1.486 0.570
C9 0.982 -0.394 0.445
C10 2.344 -0.367 0.925
C11 3.194 0.682 0.865
C12 2.901 1.982 0.299
C13 3.788 2.985 0.281
C14 3.464 4.306 -0.314
F15 4.339 4.599 -1.315
F16 3.603 5.292 0.615
C17 -1.848 -0.631 -0.610
C18 -3.168 -0.792 -0.989
H19 -3.762 -3.845 0.370
H20 -1.387 -3.551 1.045
H21 0.626 -2.361 1.054
H22 0.584 0.499 -0.018
H23 2.705 -1.284 1.378
H24 4.189 0.555 1.274
H25 1.922 2.151 -0.132
H26 4.781 2.880 0.697
H27 2.455 4.361 -0.719
H28 -1.328 0.269 -0.904
H29 -3.689 -0.041 -1.562

Bonds of each atom but hydrogen, with their lengths:
O1: N2 1.222
N2: O1 1.222, O3 1.223, C4 1.465
O3: N2 1.223
C4: N2 1.465, C5 1.384, C18 1.388
C5: C4 1.384, C6 1.387, H19 1.078
C6: C5 1.387, C7 1.399, H20 1.082
C7: C6 1.399, C8 1.461, C17 1.403
C8: C7 1.461, C9 1.347, H21 1.086
C9: C8 1.347, C10 1.444, H22 1.082
C10: C9 1.444, C11 1.351, H23 1.085
C11: C10 1.351, C12 1.448, H24 1.083
C12: C11 1.448, C13 1.339, H25 1.083
C13: C12 1.339, C14 1.485, H26 1.082
C14: C13 1.485, F15 1.361, F16 1.362, H27 1.089
F15: C14 1.361
F16: C14 1.362
C17: C7 1.403, C18 1.383, H28 1.080
C18: C4 1.388, C17 1.383, H29 1.079

Angles: O1–N2–O3 125°, O1–N2–C4 118°, O3–N2–C4 118°, N2–C4–C5 119°, N2–C4–C18 119°, C5–C4–C18 122°, C4–C5–C6 118°, C5–C6–C7 121°, C6–C7–C8 119°, C6–C7–C17 118°, C8–C7–C17 123°, C7–C8–C9 127°, C8–C9–C10 122°, C9–C10–C11 126°, C10–C11–C12 126°, C11–C12–C13 123°, C12–C13–C14 122°, C13–C14–F15 110°, C13–C14–F16 110°, F15–C14–F16 106°, C7–C17–C18 121°, C4–C18–C17 119°